Calculated positions (bohr) and forces (hartree/bohr, ±0.00018), distorted molecules. Atoms in the order of the SMILES, hydrogens last

## N[C@H](Cc1ccc([N+](=O)[O-])cc1)c1ccncc1

Energy above the relaxed shape: 0.0393 hartree

atom x y z Fx Fy Fz
N1 4.868 -0.280 -4.406 0.0147 -0.0097 -0.0479
C2 3.063 -0.081 -2.514 0.0791 0.0501 0.1369
C3 2.140 -2.532 -1.495 -0.0169 -0.0225 -0.0191
C4 0.523 -2.427 0.831 0.0005 0.0060 -0.0010
C5 -2.092 -2.147 0.641 -0.0002 0.0000 -0.0004
C6 -3.588 -1.928 2.783 -0.0001 -0.0002 0.0001
C7 -2.424 -1.987 5.128 0.0009 0.0000 -0.0003
N8 -3.983 -1.746 7.407 -0.0002 -0.0001 0.0004
O9 -2.901 -1.725 9.448 0.0001 -0.0001 -0.0001
O10 -6.269 -1.579 7.128 -0.0002 0.0001 -0.0001
C11 0.168 -2.266 5.395 -0.0008 -0.0003 -0.0006
C12 1.626 -2.488 3.227 0.0006 -0.0005 -0.0008
C13 1.199 1.932 -2.744 -0.0270 0.0010 -0.0322
C14 -0.014 1.975 -5.078 -0.0099 0.0113 -0.0014
C15 -1.994 3.658 -5.447 -0.0004 0.0010 -0.0032
N16 -2.831 5.264 -3.687 -0.0003 -0.0006 -0.0008
C17 -1.650 5.214 -1.460 0.0011 -0.0008 -0.0012
C18 0.352 3.606 -0.904 0.0057 -0.0041 0.0039
H19 6.286 -1.504 -4.023 -0.0062 0.0000 0.0027
H20 5.674 1.381 -4.906 -0.0055 -0.0011 0.0026
H21 4.311 0.750 -0.528 -0.0294 -0.0170 -0.0375
H22 3.698 -3.857 -1.206 0.0012 0.0039 -0.0013
H23 1.051 -3.196 -3.112 -0.0072 -0.0157 0.0022
H24 -2.964 -2.079 -1.207 0.0000 0.0000 0.0001
H25 -5.611 -1.709 2.665 0.0000 0.0000 -0.0001
H26 0.990 -2.308 7.258 0.0003 -0.0001 0.0002
H27 3.650 -2.720 3.400 0.0003 0.0005 -0.0002
H28 0.591 0.730 -6.578 -0.0004 -0.0004 -0.0002
H29 -2.958 3.726 -7.250 -0.0008 0.0003 -0.0002
H30 -2.339 6.525 -0.048 0.0006 -0.0005 0.0000
H31 1.222 3.655 0.946 0.0004 -0.0007 -0.0002

## C#C/C=N\CCOC

Energy above the relaxed shape: 0.0258 hartree

atom x y z Fx Fy Fz
C1 1.009 3.951 4.905 -0.0089 0.0004 -0.0184
C2 0.949 4.008 2.549 -0.0035 -0.0021 0.0719
C3 0.962 4.166 -0.161 0.0527 0.0361 0.0190
N4 -0.311 2.911 -1.686 -0.0232 -0.0147 -0.0173
C5 -2.121 1.202 -0.603 -0.0220 -0.0303 -0.0492
C6 -1.543 -1.479 -1.447 0.0796 0.0317 -0.0010
O7 0.823 -2.264 -0.205 -0.0199 0.0063 -0.0102
C8 1.715 -4.647 -1.072 0.0370 0.0355 -0.0031
H9 0.824 3.870 7.054 0.0067 0.0017 -0.0488
H10 2.462 5.500 -0.855 -0.0179 -0.0128 0.0008
H11 -2.314 1.177 1.346 -0.0005 0.0086 0.0407
H12 -3.989 1.528 -1.489 0.0073 0.0074 0.0061
H13 -2.893 -2.792 -1.126 -0.0498 -0.0384 0.0206
H14 -1.255 -1.442 -3.456 0.0062 0.0002 -0.0141
H15 3.530 -5.016 -0.040 -0.0195 0.0015 -0.0090
H16 0.378 -6.043 -0.711 -0.0223 -0.0296 0.0068
H17 2.141 -4.571 -3.112 -0.0019 -0.0014 0.0051